Calculated deprotonation enthalpies (gas phase, 298.15 K, ±0.5 kcal/mol):

O=[N+]([O-])C12CCCCCC1NCCC2

ion formed	atom	deprotonation enthalpy (kcal/mol)
O=[N+]([O-])C12CCCCCC1[N-]CCC2	N	380.2

CC(=O)c1nccc(C(N)=O)n1

ion formed	atom	deprotonation enthalpy (kcal/mol)
CC(=O)c1nccc(C([NH-])=O)n1	N	350.7
[CH2-]C(=O)c1nccc(C(N)=O)n1	C	355.9

CSCC(=O)Nc1cccc(S(C)(=O)=O)c1

ion formed	atom	deprotonation enthalpy (kcal/mol)
CSCC(=O)[N-]c1cccc(S(C)(=O)=O)c1	N	336.7
CS[CH-]C(=O)Nc1cccc(S(C)(=O)=O)c1	C	347.3
[CH2-]S(=O)(=O)c1cccc(NC(=O)CSC)c1	C	360.4

C1NC2CCSC2O1

ion formed	atom	deprotonation enthalpy (kcal/mol)
C1[N-]C2CCSC2O1	N	369.9

CP(C)COS(C)(=O)=O

ion formed	atom	deprotonation enthalpy (kcal/mol)
[CH2-]S(=O)(=O)OCP(C)C	C	359.5

CC(=O)ONc1ncc[nH]1

ion formed	atom	deprotonation enthalpy (kcal/mol)
CC(=O)ONc1ncc[n-]1	N	339.4
CC(=O)O[N-]c1ncc[nH]1	N	347.5
[CH2-]C(=O)ONc1ncc[nH]1	C	354.9